**Calculated reaction enthalpies from bond strengths (isolated molecules, 298.15 K, bond dissociation enthalpies in kcal/mol, ±0.5 kcal/mol)**

Nc1ccc2nc(N)[nH]c2c1 + Br -> NBr + Nc1ccc2nc[nH]c2c1; broken N-C in Nc1ccc2nc(N)[nH]c2c1 110.9, Br-H in Br 87.2; formed N-Br in NBr 52.1, C-H in Nc1ccc2nc[nH]c2c1 115.7; ΔH 198.1 - 167.8 = 30.3 kcal/mol

NCc1cnc(C(=O)O)nc1 + O -> OO + NCc1cnc(C=O)nc1; broken O-C in NCc1cnc(C(=O)O)nc1 110.1, O-H in O 118.6; formed O-O in OO 50.1, C-H in NCc1cnc(C=O)nc1 91.6; ΔH 228.7 - 141.7 = 87.0 kcal/mol